Distorted molecules, calculated positions (nm), relaxed positions (nm), forces (kJ/mol/nm, ±9) and work on the way back, half of force times distance (kJ/mol). Atoms in the order of the SMILES, hydrogens last

COC(=O)[C@H]1C(=O)NC(=O)[C@H]1[N+](=O)[O-]

atom x y z x0 y0 z0 Fx Fy Fz work
C1 -0.1310 -0.2124 -0.1837 -0.1320 -0.2104 -0.1842 -1274 1549 -253 2.2
O2 -0.0668 -0.1695 -0.0639 -0.0627 -0.1700 -0.0649 547 -211 707 0.8
C3 0.0246 -0.0768 -0.0792 0.0279 -0.0740 -0.0841 1593 2083 -4920 17.6
O4 0.0598 -0.0301 -0.1922 0.0608 -0.0290 -0.1899 -1164 -1558 3505 2.6
C5 0.0870 -0.0270 0.0459 0.0841 -0.0299 0.0505 -1578 -1373 2318 9.6
C6 0.2035 0.0640 0.0276 0.2050 0.0600 0.0272 3220 -3116 -1859 9.0
O7 0.3147 0.0269 -0.0116 0.3129 0.0264 -0.0123 -1985 983 790 1.3
N8 0.1680 0.1874 0.0608 0.1676 0.1891 0.0615 2053 3045 -362 2.1
C9 0.0485 0.2009 0.1164 0.0427 0.2005 0.1181 -3351 -81 1573 11.1
O10 -0.0096 0.2994 0.1545 -0.0118 0.3010 0.1537 644 134 -294 -0.5
C11 -0.0118 0.0588 0.1348 -0.0112 0.0577 0.1334 504 442 -3433 2.3
N12 -0.1553 0.0533 0.0871 -0.1538 0.0543 0.0894 213 50 1260 1.6
O13 -0.2369 0.0103 0.1685 -0.2355 0.0101 0.1680 420 186 -583 0.4
O14 -0.1780 0.0930 -0.0247 -0.1767 0.0959 -0.0230 -169 114 -443 -0.3
H15 -0.1864 -0.1225 -0.2245 -0.1844 -0.1250 -0.2263 582 -1158 226 1.8
H16 -0.0639 -0.2524 -0.2569 -0.0614 -0.2497 -0.2567 519 -14 -187 0.6
H17 -0.1991 -0.2871 -0.1489 -0.2019 -0.2868 -0.1525 -428 -353 -33 0.6
H18 0.1116 -0.1182 0.1056 0.1141 -0.1187 0.1055 246 730 -445 0.1
H19 0.2324 0.2676 0.0490 0.2283 0.2683 0.0481 -661 -839 94 1.0
H20 -0.0146 0.0299 0.2328 -0.0117 0.0302 0.2384 69 -613 2341 6.6

Sum of the work: 70.6 kJ/mol. Energy above the relaxed shape: 70.8 kJ/mol

C=C[C@H](Oc1ccccc1)S/C=C/C(=O)O

atom x y z x0 y0 z0 Fx Fy Fz work
C1 -0.2109 -0.0812 0.0698 -0.2005 -0.0736 0.0689 14118 1847 -6900 83.5
C2 -0.1963 0.0208 -0.0175 -0.1951 0.0247 -0.0206 -2606 571 127 -0.6
C3 -0.0717 0.0631 -0.0880 -0.0683 0.0717 -0.0849 756 -20 1209 3.1
O4 0.0515 -0.0093 -0.0490 0.0443 -0.0044 -0.0482 -2378 1949 -57 13.3
C5 0.0784 -0.1199 -0.1196 0.0719 -0.1174 -0.1211 -5034 1058 -2053 19.2
C6 -0.0142 -0.1692 -0.2141 -0.0168 -0.1769 -0.2101 -1107 -2794 -2133 7.9
C7 0.0225 -0.2966 -0.2991 0.0228 -0.2914 -0.2790 2971 6030 6237 78.8
C8 0.1501 -0.3387 -0.2660 0.1484 -0.3468 -0.2587 956 -1065 213 4.3
C9 0.2403 -0.2830 -0.1644 0.2357 -0.2867 -0.1684 -7324 1289 -2799 20.1
C10 0.1931 -0.1755 -0.0922 0.1982 -0.1722 -0.0999 6479 -2170 856 9.6
S11 -0.0290 0.2368 -0.0419 -0.0349 0.2459 -0.0450 -165 647 -2088 6.7
C12 -0.0384 0.2417 0.1220 -0.0310 0.2378 0.1280 1152 389 5611 20.3
C13 -0.0007 0.3473 0.2201 -0.0029 0.3427 0.2063 -654 816 -14135 96.4
C14 0.0094 0.3228 0.3455 -0.0038 0.3243 0.3520 -2111 -1761 9025 41.9
O15 -0.0217 0.2154 0.4074 -0.0268 0.2215 0.4108 1620 3181 -1311 3.3
O16 0.0235 0.4499 0.4106 0.0247 0.4397 0.4164 1154 -267 -8302 -22.0
H17 -0.1073 -0.1438 0.0982 -0.1115 -0.1270 0.0989 -2876 1608 -795 19.3
H18 -0.2816 -0.0960 0.1191 -0.2945 -0.1024 0.1136 -10778 -2368 6962 58.0
H19 -0.2924 0.0900 -0.0484 -0.2843 0.0785 -0.0503 2391 -1723 847 18.8
H20 -0.0983 0.0618 -0.1958 -0.0789 0.0739 -0.1937 1019 266 417 11.9
H21 -0.1238 -0.1305 -0.2245 -0.1163 -0.1375 -0.2246 2315 -652 303 10.9
H22 -0.0442 -0.3493 -0.3507 -0.0463 -0.3376 -0.3482 -2345 -1632 -2199 -9.8
H23 0.1777 -0.4305 -0.3166 0.1781 -0.4358 -0.3123 522 -6 62 0.3
H24 0.3296 -0.3162 -0.1482 0.3339 -0.3288 -0.1515 4820 -2158 702 22.8
H25 0.2765 -0.1368 -0.0266 0.2648 -0.1237 -0.0301 -1724 209 -261 11.9
H26 -0.0586 0.1432 0.1735 -0.0533 0.1420 0.1735 46 1016 -600 -0.5
H27 0.0222 0.4524 0.1615 0.0203 0.4408 0.1676 -441 -2532 2194 21.8
H28 0.0152 0.4307 0.4924 0.0220 0.4188 0.5106 -778 -1725 8868 88.3

Sum of the work: 639.5 kJ/mol. Energy above the relaxed shape: 632.3 kJ/mol

C=C[C@@H](C[C@@H](C=C)S(C)(=O)=O)[S@@](C)=O

atom x y z x0 y0 z0 Fx Fy Fz work
C1 0.3183 -0.1293 -0.1479 0.3183 -0.1293 -0.1479 0 -2 19 0.0
C2 0.1921 -0.0995 -0.1785 0.1921 -0.0995 -0.1785 -14 -3 -18 0.0
C3 0.0838 -0.0809 -0.0772 0.0838 -0.0809 -0.0772 -85 34 -19 0.0
C4 0.0194 0.0573 -0.0927 0.0194 0.0573 -0.0927 51 33 21 0.0
C5 -0.0732 0.0960 0.0233 -0.0732 0.0960 0.0233 12 23 0 0.0
C6 -0.0026 0.1013 0.1551 -0.0026 0.1013 0.1551 0 -1 -1 0.0
C7 -0.0321 0.0194 0.2561 -0.0321 0.0194 0.2561 -15 3 -23 0.0
S8 -0.1411 0.2571 -0.0172 -0.1411 0.2571 -0.0172 -44 -48 -18 0.0
C9 -0.2628 0.2835 0.1079 -0.2628 0.2835 0.1079 -2 -1 -17 0.0
O10 -0.2087 0.2460 -0.1434 -0.2087 0.2460 -0.1434 5 5 10 0.0
O11 -0.0375 0.3553 -0.0009 -0.0375 0.3553 -0.0009 33 32 9 0.0
S12 -0.0433 -0.2108 -0.1031 -0.0433 -0.2108 -0.1031 349 -25 -282 0.0
C13 0.0622 -0.3500 -0.0504 0.0553 -0.3490 -0.0453 -4250 273 3473 23.7
O14 -0.1493 -0.1920 -0.0004 -0.1493 -0.1920 -0.0004 227 -233 64 0.0
H15 0.3937 -0.1390 -0.2245 0.3937 -0.1390 -0.2245 7 -2 -6 0.0
H16 0.3494 -0.1433 -0.0451 0.3494 -0.1433 -0.0451 -4 1 -9 0.0
H17 0.1638 -0.0849 -0.2823 0.1638 -0.0849 -0.2823 1 1 15 0.0
H18 0.1220 -0.0947 0.0241 0.1220 -0.0947 0.0241 7 -2 11 0.0
H19 0.1001 0.1307 -0.0993 0.1001 0.1307 -0.0993 -12 6 2 0.0
H20 -0.0363 0.0623 -0.1865 -0.0363 0.0623 -0.1865 -8 -8 -14 0.0
H21 -0.1579 0.0278 0.0276 -0.1579 0.0278 0.0276 -16 -9 4 0.0
H22 0.0763 0.1751 0.1643 0.0763 0.1751 0.1643 1 -1 -1 0.0
H23 -0.1095 -0.0555 0.2459 -0.1095 -0.0555 0.2459 4 -1 7 0.0
H24 0.0217 0.0248 0.3496 0.0217 0.0248 0.3496 8 0 15 0.0
H25 -0.3389 0.2064 0.1001 -0.3389 0.2064 0.1001 6 2 0 0.0
H26 -0.3053 0.3814 0.0868 -0.3053 0.3814 0.0868 -1 0 1 0.0
H27 -0.2149 0.2827 0.2053 -0.2149 0.2827 0.2053 4 1 15 0.0
H28 -0.0093 -0.4362 -0.0505 -0.0093 -0.4362 -0.0505 780 544 -221 0.0
H29 0.1422 -0.3621 -0.1092 0.1422 -0.3621 -0.1092 2810 -446 -2046 0.0
H30 0.0841 -0.3298 0.0579 0.0841 -0.3298 0.0579 148 -176 -989 0.0

Sum of the work: 23.7 kJ/mol. Energy above the relaxed shape: 22.3 kJ/mol

C[Si](C)(C)C[C@](N)(C#N)CC#N

atom x y z x0 y0 z0 Fx Fy Fz work
C1 -0.0072 -0.2390 0.0089 -0.0105 -0.2448 0.0119 -1045 -2979 300 10.8
Si2 -0.0995 -0.0897 -0.0486 -0.0957 -0.0898 -0.0493 1079 -370 -1880 2.7
C3 -0.0363 -0.0575 -0.2246 -0.0411 -0.0516 -0.2233 -2565 1737 979 11.9
C4 -0.2835 -0.1120 -0.0466 -0.2802 -0.1168 -0.0440 1910 -2959 1750 12.5
C5 -0.0614 0.0448 0.0665 -0.0632 0.0547 0.0696 -1608 3778 1846 23.0
C6 0.0660 0.1312 0.0640 0.0692 0.1316 0.0683 1628 695 1669 6.3
N7 0.0711 0.2324 0.1790 0.0721 0.2227 0.1821 3107 -3277 -654 16.4
C8 0.0873 0.2044 -0.0606 0.0817 0.2046 -0.0604 -1057 -272 134 2.9
N9 0.0889 0.2666 -0.1572 0.0894 0.2647 -0.1591 272 494 -821 0.4
C10 0.1913 0.0453 0.0830 0.1882 0.0350 0.0825 -3229 -5006 -1364 31.1
C11 0.3076 0.1153 0.0997 0.3147 0.1066 0.0983 5102 2512 481 6.8
N12 0.4104 0.1722 0.1100 0.4124 0.1669 0.1117 -2148 -1019 -127 0.4
H13 0.1032 -0.2509 0.0061 0.0980 -0.2404 0.0033 -728 502 -117 4.7
H14 -0.0498 -0.3338 -0.0470 -0.0442 -0.3303 -0.0469 808 1672 728 5.2
H15 -0.0412 -0.2610 0.1132 -0.0352 -0.2650 0.1162 439 168 -452 0.3
H16 -0.0858 0.0344 -0.2637 -0.0878 0.0393 -0.2613 226 -387 264 -0.9
H17 -0.0774 -0.1346 -0.2840 -0.0694 -0.1342 -0.2890 30 -1061 -788 1.9
H18 0.0653 -0.0397 -0.2388 0.0668 -0.0383 -0.2317 1724 -168 -140 0.7
H19 -0.3135 -0.1273 0.0581 -0.3143 -0.1378 0.0575 -22 -232 -202 1.3
H20 -0.3097 -0.1999 -0.1045 -0.3084 -0.2014 -0.1067 -107 -262 49 0.1
H21 -0.3389 -0.0361 -0.0800 -0.3341 -0.0291 -0.0801 -1772 3070 -1416 6.6
H22 -0.0830 0.0147 0.1738 -0.0761 0.0172 0.1716 585 137 -1033 3.3
H23 -0.1450 0.1277 0.0523 -0.1435 0.1273 0.0536 1151 -1530 37 1.2
H24 0.1559 0.2921 0.1843 0.1539 0.2825 0.1787 -1077 -578 -515 5.3
H25 -0.0107 0.2777 0.1770 -0.0095 0.2825 0.1804 -3219 2525 134 4.4
H26 0.1700 -0.0275 0.1679 0.1712 -0.0264 0.1708 427 1054 -694 -0.2
H27 0.1985 -0.0302 -0.0110 0.1954 -0.0298 -0.0048 89 1758 1830 5.9

Sum of the work: 165.2 kJ/mol. Energy above the relaxed shape: 166.3 kJ/mol